## Calculated reaction enthalpies from bond strengths (gas phase, 298.15 K, bond dissociation enthalpies in kcal/mol, ±0.5 kcal/mol)

NCC(CO)CCCl + Br -> ClCCBr + NCCCO; broken C-C in NCC(CO)CCCl 89.2, Br-H in Br 87.2; formed C-Br in ClCCBr 70.1, C-H in NCCCO 101.0; ΔH 176.4 - 171.1 = 5.3 kcal/mol

NC(N)C(=O)OCBr + OO -> NC(N)C(=O)O + OOCBr; broken C-O in NC(N)C(=O)OCBr 95.1, O-O in OO 50.1; formed C-O in NC(N)C(=O)O 109.6, O-O in OOCBr 43.9; ΔH 145.2 - 153.5 = -8.3 kcal/mol